**Computed geometry and vibrations of CCO[C@@H]1CC[C@@H]2CO[C@@H](/C=N\C3CCCC3)C[C@H]21, C16H27NO2 (gas phase, Å, at the energy minimum)**

46
C16H27NO2
C 0.91 0.84 4.37
C -0.10 1.84 3.85
O -0.41 1.65 2.48
C 0.57 2.15 1.60
C 0.58 3.70 1.49
C 0.56 4.03 -0.03
C 0.98 2.71 -0.68
C 0.65 2.46 -2.13
O 1.01 1.14 -2.49
C 0.32 0.15 -1.73
C 0.79 -1.17 -2.28
N 0.23 -2.31 -2.19
C -1.04 -2.45 -1.50
C -1.96 -3.32 -2.36
C -1.45 -4.76 -2.17
C -0.67 -4.75 -0.83
C -0.84 -3.33 -0.26
C 0.60 0.28 -0.23
C 0.25 1.69 0.19
H 0.56 -0.17 4.20
H 1.88 0.96 3.89
H 1.05 0.98 5.44
H -1.05 1.72 4.38
H 0.24 2.87 4.02
H 1.56 1.78 1.89
H 1.47 4.12 1.96
H -0.29 4.11 2.00
H 1.21 4.86 -0.29
H -0.45 4.28 -0.35
H 2.06 2.56 -0.55
H 1.21 3.11 -2.80
H -0.42 2.62 -2.31
H -0.76 0.28 -1.90
H 1.74 -1.12 -2.81
H -1.50 -1.50 -1.24
H -1.97 -3.00 -3.40
H -2.98 -3.22 -1.97
H -0.79 -5.03 -2.98
H -2.27 -5.47 -2.16
H 0.38 -4.96 -1.01
H -1.04 -5.50 -0.13
H 0.01 -3.01 0.35
H -1.74 -3.27 0.35
H 0.02 -0.47 0.32
H 1.66 0.08 -0.05
H -0.83 1.84 0.05

Frequencies (harmonic, cm-1): 17, 28, 38, 42, 60, 70, 92, 112, 119, 136, 172, 203, 225, 260, 286, 295, 326, 348, 390, 399, 447, 464, 476, 515, 523, 570, 596, 624, 653, 669, 697, 781, 808, 808, 822, 827, 877, 889, 901, 908, 914, 921, 928, 967, 969, 994, 998, 1008, 1026, 1031, 1037, 1071, 1076, 1093, 1097, 1098, 1113, 1125, 1141, 1156, 1167, 1171, 1192, 1197, 1206, 1214, 1224, 1240, 1248, 1252, 1254, 1285, 1289, 1307, 1308, 1319, 1320, 1321, 1335, 1342, 1346, 1348, 1356, 1361, 1364, 1377, 1391, 1398, 1405, 1408, 1419, 1422, 1435, 1481, 1484, 1488, 1493, 1495, 1497, 1502, 1505, 1512, 1520, 1520, 1716, 2975, 2981, 2985, 2998, 3011, 3015, 3030, 3031, 3042, 3043, 3045, 3053, 3061, 3065, 3076, 3093, 3094, 3097, 3097, 3103, 3104, 3107, 3113, 3115, 3121, 3129, 3132
Zero-point energy: 260.7 kcal/mol
Entropy at 298.15 K (vibrations below 60 cm^-1 counted as 60): 593.3 J/(mol K)
Rotational constants (GHz): 0.536, 0.198, 0.154